**Conformers (computed, isolated molecules, atoms numbered as in the SMILES, hydrogens last, ±0.1 kcal/mol)**

**C1CC[C@@H]2[C@@H](C1)C[C@H]1NNC[C@H]21**

conformer,shape,energy above the lowest (kcal/mol)
1,C12 on C4 equatorial; C7 on C5 equatorial,0.00
2,differs in other angles,2.94

**C1CC[C@@H]2[C@@H](C1)C[C@@H]1OCCC[C@@H]21**

conformer,shape,energy above the lowest (kcal/mol)
1,C13 on C4 equatorial; C7 on C5 equatorial; C7 on C8 equatorial; C4 on C13 equatorial,0.00
2,differs in other angles,5.11